Bonds broken and formed (computed, gas phase, 298.15 K, bond dissociation enthalpies in kJ/mol, machine-learned potential, ±2 kJ/mol)

O=C(C=CCF)C[N+](=O)[O-] + O → O=C(C=CCO)C[N+](=O)[O-] + F: ΔH -1 kJ/mol
  broken: C-F in O=C(C=CCF)C[N+](=O)[O-] 389, O-H in O 496
  formed: C-O in O=C(C=CCO)C[N+](=O)[O-] 316, F-H in F 570

O=C(C=CCO)CC1CC1 + BrBr → OCC=CBr + O=C(Br)CC1CC1: ΔH -34 kJ/mol
  broken: C-C in O=C(C=CCO)CC1CC1 402, Br-Br in BrBr 192
  formed: C-Br in OCC=CBr 335, C-Br in O=C(Br)CC1CC1 293